**Electron affinities of radicals, computed (isolated molecules, 298.15 K, ±0.6 kcal/mol)**

{"radical": "[O]OC(=O)C1CCCC(CO)C1", "anion": "O=C(O[O-])C1CCCC(CO)C1", "electron_affinity_kcal_per_mol": 54.5}
{"radical": "O=C(OO)[C]1CCCC(CO)C1", "anion": "O=C(OO)[C-]1CCCC(CO)C1", "electron_affinity_kcal_per_mol": 49.5}
{"radical": "[O]CC1CCCC(C(=O)OO)C1", "anion": "O=C(OO)C1CCCC(C[O-])C1", "electron_affinity_kcal_per_mol": 50.2}
{"radical": "[NH]C(=O)c1cccc2ncnc(NNB(O)O)c12", "anion": "[NH-]C(=O)c1cccc2ncnc(NNB(O)O)c12", "electron_affinity_kcal_per_mol": 95.3}
{"radical": "NC(=O)c1cccc2ncnc([N]NB(O)O)c12", "anion": "NC(=O)c1cccc2ncnc([N-]NB(O)O)c12", "electron_affinity_kcal_per_mol": 63.0}
{"radical": "NC(=O)c1cccc2ncnc(N[N]B(O)O)c12", "anion": "NC(=O)c1cccc2ncnc(N[N-]B(O)O)c12", "electron_affinity_kcal_per_mol": 57.7}
{"radical": "NC(=O)c1cccc2ncnc(NNB([O])O)c12", "anion": "NC(=O)c1cccc2ncnc(NNB([O-])O)c12", "electron_affinity_kcal_per_mol": 76.2}
{"radical": "[CH2]S(=O)(=O)c1cc(C(=O)O)cc(F)n1", "anion": "[CH2-]S(=O)(=O)c1cc(C(=O)O)cc(F)n1", "electron_affinity_kcal_per_mol": 63.5}
{"radical": "CS(=O)(=O)c1cc(C([O])=O)cc(F)n1", "anion": "CS(=O)(=O)c1cc(C(=O)[O-])cc(F)n1", "electron_affinity_kcal_per_mol": 103.2}
{"radical": "[CH2]C(=O)c1nc(C2CC2)cc([N+](=O)[O-])n1", "anion": "[CH2-]C(=O)c1nc(C2CC2)cc([N+](=O)[O-])n1", "electron_affinity_kcal_per_mol": 55.7}
{"radical": "[NH]CN1CCN(O)CC1", "anion": "[NH-]CN1CCN(O)CC1", "electron_affinity_kcal_per_mol": 27.0}
{"radical": "NCN1CCN([O])CC1", "anion": "NCN1CCN([O-])CC1", "electron_affinity_kcal_per_mol": 16.6}
{"radical": "C[CH]C(=O)OCC#N", "anion": "C[CH-]C(=O)OCC#N", "electron_affinity_kcal_per_mol": 47.4}
{"radical": "CCC(=O)O[CH]C#N", "anion": "CCC(=O)O[CH-]C#N", "electron_affinity_kcal_per_mol": 39.9}
{"radical": "Cc1ccc(C([O])=O)c([N+](=O)[O-])c1", "anion": "Cc1ccc(C(=O)[O-])c([N+](=O)[O-])c1", "electron_affinity_kcal_per_mol": 91.8}